## Electron affinities of radicals (calculated, isolated molecules, 298.15 K, ±2 kJ/mol)

radical	anion	electron affinity (kJ/mol)
C#C[CH]S(=O)(=O)NCS	C#C[CH-]S(=O)(=O)NCS	246
C#C[CH]S(=O)(=O)NCO	C#C[CH-]S(=O)(=O)NCO	251
C#CCS(=O)(=O)NC[S]	C#CCS(=O)(=O)NC[S-]	289
C#CCS(=O)(=O)NC[O]	C#CCS(=O)(=O)NC[O-]	299
C#CCS(=O)(=O)[N]CS	C#CCS(=O)(=O)[N-]CS	333
C#CCS(=O)(=O)[N]CO	C#CCS(=O)(=O)[N-]CO	342
[C]#CCS(=O)(=O)NCO	[C-]#CCS(=O)(=O)NCO	371
[C]#CCS(=O)(=O)NCS	[C-]#CCS(=O)(=O)NCS	393